# Calculated reaction energies (isolated molecules, 298.15 K, machine-learned potential, ±4 kJ/mol)

reaction	type	heat of reaction (kJ/mol)
O=[N+]([O-])c1ccc(Cc2ccccc2[N+](=O)[O-])nc1 + water (O) ⇌ O=[N+]([O-])c1ccc(Cc2ccccc2)nc1 + nitric acid (O[N+](=O)[O-])	reverse of the nitration of the aromatic ring with nitric acid	120.1
Nc1ccc(Cc2ccccc2)nc1 + 2 water (O) ⇌ O=[N+]([O-])c1ccc(Cc2ccccc2)nc1 + 3 hydrogen ([H][H])	reverse of the reduction of the nitro group with hydrogen	461.2